Calculated bond dissociation enthalpy by substituent (isolated molecules, 298.15 K, from a machine-learned potential, ±2 kJ/mol):

substituent,molecule,product,bond dissociation enthalpy (kJ/mol)
amino,NC(N)NC(=O)c1ccccc1,NC(N)N[C]=O + [c]1ccccc1,423
benzyl,NC(Cc1ccccc1)NC(=O)c1ccccc1,NC(Cc1ccccc1)N[C]=O + [c]1ccccc1,424
acetoxy,CC(=O)OC(N)NC(=O)c1ccccc1,CC(=O)OC(N)N[C]=O + [c]1ccccc1,426
acetyl,CC(=O)C(N)NC(=O)c1ccccc1,CC(=O)C(N)N[C]=O + [c]1ccccc1,428
mercapto,NC(S)NC(=O)c1ccccc1,NC(S)N[C]=O + [c]1ccccc1,428
formyl,NC(C=O)NC(=O)c1ccccc1,NC(C=O)N[C]=O + [c]1ccccc1,428
bromo,NC(Br)NC(=O)c1ccccc1,NC(Br)N[C]=O + [c]1ccccc1,429
trifluoromethyl,NC(NC(=O)c1ccccc1)C(F)(F)F,NC(N[C]=O)C(F)(F)F + [c]1ccccc1,429

substituent,molecule,product,bond dissociation enthalpy (kJ/mol)
tert-butyl,COCCc1cccc(C(C)(C)C)c1,COCCc1cc[c]c(C(C)(C)C)c1 + [H],467
aminomethyl,COCCc1cccc(CN)c1,COCCc1cc[c]c(CN)c1 + [H],471
H,COCCc1ccccc1,COCCc1cc[c]cc1 + [H],472
2-thienyl,COCCc1cccc(-c2cccs2)c1,COCCc1cc[c]c(-c2cccs2)c1 + [H],472
formyl,COCCc1cccc(C=O)c1,COCCc1cc[c]c(C=O)c1 + [H],475
methoxycarbonyl,COCCc1cccc(C(=O)OC)c1,COCCc1cc[c]c(C(=O)OC)c1 + [H],476
ethynyl,C#Cc1cccc(CCOC)c1,C#Cc1[c]ccc(CCOC)c1 + [H],478
bromo,COCCc1cccc(Br)c1,COCCc1cc[c]c(Br)c1 + [H],478

substituent,molecule,product,bond dissociation enthalpy (kJ/mol)
dimethylamino,CN(C)c1cccc(NC(=O)CC=O)c1,CN(C)c1c[c]cc(NC(=O)CC=O)c1 + [H],470
hydroxymethyl,O=CCC(=O)Nc1cccc(CO)c1,O=CCC(=O)Nc1c[c]cc(CO)c1 + [H],471
methoxycarbonyl,COC(=O)c1cccc(NC(=O)CC=O)c1,COC(=O)c1c[c]cc(NC(=O)CC=O)c1 + [H],472
mercapto,O=CCC(=O)Nc1cccc(S)c1,O=CCC(=O)Nc1c[c]cc(S)c1 + [H],472
hydroxy,O=CCC(=O)Nc1cccc(O)c1,O=CCC(=O)Nc1c[c]cc(O)c1 + [H],472
formyl,O=CCC(=O)Nc1cccc(C=O)c1,O=CCC(=O)Nc1c[c]cc(C=O)c1 + [H],473
trifluoromethyl,O=CCC(=O)Nc1cccc(C(F)(F)F)c1,O=CCC(=O)Nc1c[c]cc(C(F)(F)F)c1 + [H],474
cyano,N#Cc1cccc(NC(=O)CC=O)c1,N#Cc1c[c]cc(NC(=O)CC=O)c1 + [H],474